Heats of reaction (computed, gas phase, 298.15 K, ±0.5 kcal/mol)

| reaction | ΔH (kcal/mol) |
| --- | --- |
| NC(O)CCCl ⇌ C=CC(N)O + hydrogen chloride (Cl) | 16.5 |
| NC(O)CF + chlorine (ClCl) ⇌ NC(O)(Cl)CF + hydrogen chloride (Cl) | -33.0 |
| NC(O)COC(F)(F)F ⇌ NC=COC(F)(F)F + water (O) | 12.4 |